# Computed electron affinities of radicals (gas phase, 298.15 K, ±0.03 eV)

radical: anion, electron affinity (eV)
- [C]#CCC(=C)C=Cc1ccco1: [C-]#CCC(=C)C=Cc1ccco1, 3.083
- [NH]S(=O)(=O)c1cc([N+](=O)[O-])cc([N+](=O)[O-])c1: [NH-]S(=O)(=O)c1cc([N+](=O)[O-])cc([N+](=O)[O-])c1, 4.204